# Computed bonds broken and formed (gas phase, 298.15 K, bond dissociation enthalpies in kJ/mol, from a machine-learned potential, ±2 kJ/mol)

CC(C)(C)C(C)(C)CO + chlorine (ClCl) -> chloromethane (CCl) + CC(C)(C)C(C)(Cl)CO
Broken: C-C in CC(C)(C)C(C)(C)CO 353, Cl-Cl in chlorine (ClCl) 242
Formed: C-Cl in chloromethane (CCl) 350, C-Cl in CC(C)(C)C(C)(Cl)CO 355
ΔH = 595 - 705 = -110 kJ/mol

CC(C)(C)C(C)(C)CS + hydrogen ([H][H]) -> CC(C)C(C)(C)C + methanethiol (CS)
Broken: C-C in CC(C)(C)C(C)(C)CS 325, H-H in hydrogen ([H][H]) 435
Formed: C-H in CC(C)C(C)(C)C 405, C-H in methanethiol (CS) 397
ΔH = 760 - 802 = -42 kJ/mol

CC(C)(C)C(N)=O + chloromethane (CCl) -> acetamide (CC(N)=O) + CC(C)(C)Cl
Broken: C-C in CC(C)(C)C(N)=O 347, C-Cl in chloromethane (CCl) 350
Formed: C-C in acetamide (CC(N)=O) 367, C-Cl in CC(C)(C)Cl 357
ΔH = 697 - 724 = -27 kJ/mol

CC(C)(C)CC(C)(C)C + hydrogen peroxide (OO) -> CC(C)(C)CC(C)(C)O + methanol (CO)
Broken: C-C in CC(C)(C)CC(C)(C)C 341, O-O in hydrogen peroxide (OO) 210
Formed: C-O in CC(C)(C)CC(C)(C)O 383, C-O in methanol (CO) 384
ΔH = 551 - 767 = -216 kJ/mol